Enthalpies of homolysis (computed, gas phase, 298.15 K, some bonds left out, ±0.02 eV):

Cc1ccc(S(C)(=O)=O)cn1:

bond: radicals formed; enthalpy of homolysis (eV)
C-H: Cc1c[c]c(S(C)(=O)=O)cn1 + [H]; 4.928
C-H: Cc1[c]cc(S(C)(=O)=O)cn1 + [H]; 4.911
C-H: Cc1ccc(S(C)(=O)=O)[c]n1 + [H]; 4.678
C-H: [CH2]S(=O)(=O)c1ccc(C)nc1 + [H]; 4.522
C-C: [CH3] + CS(=O)(=O)c1cc[c]nc1; 4.384
C-H: [CH2]c1ccc(S(C)(=O)=O)cn1 + [H]; 3.954
C-S: Cc1ccc([S](=O)=O)cn1 + [CH3]; 3.124

CSc1cccc2cc(CN)[nH]c12:

C-H: CSc1cccc2[c]c(CN)[nH]c12 + [H]; 5.188
C-H: CSc1[c]ccc2cc(CN)[nH]c12 + [H]; 4.931
C-H: CSc1cc[c]c2cc(CN)[nH]c12 + [H]; 4.900
C-H: CSc1c[c]cc2cc(CN)[nH]c12 + [H]; 4.894
C-C: CSc1cccc2c[c][nH]c12 + [CH2]N; 4.541
N-H: CSc1cccc2cc(C[NH])[nH]c12 + [H]; 4.367
C-H: [CH2]Sc1cccc2cc(CN)[nH]c12 + [H]; 4.112
N-H: CSc1cccc2c1[N]C(CN)=C2 + [H]; 4.066
C-S: C[S] + NCc1cc2ccc[c]c2[nH]1; 3.843
C-H: CSc1cccc2cc([CH]N)[nH]c12 + [H]; 3.534
C-N: [CH2]c1cc2cccc(SC)c2[nH]1 + [NH2]; 3.109
C-S: [CH3] + NCc1cc2cccc([S])c2[nH]1; 2.733